# Computed bond lengths and angles (gas phase, atoms numbered as in the SMILES, hydrogens last)

## O=C(CS)C(F)(F)F

{"bond": "O1=C2", "length_angstrom": 1.199}
{"bond": "C2-C3", "length_angstrom": 1.508}
{"bond": "C3-S4", "length_angstrom": 1.801}
{"bond": "C2-C5", "length_angstrom": 1.544}
{"bond": "C5-F6", "length_angstrom": 1.337}
{"bond": "C5-F7", "length_angstrom": 1.317}
{"bond": "C5-F8", "length_angstrom": 1.336}

{"angle": "O1-C2-C3", "value_degrees": 125.7}
{"angle": "O1-C2-C5", "value_degrees": 119.8}
{"angle": "C3-C2-C5", "value_degrees": 114.5}
{"angle": "C2-C3-S4", "value_degrees": 113.6}
{"angle": "C2-C5-F6", "value_degrees": 110.1}
{"angle": "C2-C5-F7", "value_degrees": 112.1}
{"angle": "C2-C5-F8", "value_degrees": 109.5}
{"angle": "F6-C5-F7", "value_degrees": 108.7}
{"angle": "F6-C5-F8", "value_degrees": 107.7}
{"angle": "F7-C5-F8", "value_degrees": 108.7}

## O=C(CS)c1ccc(F)cc1

{"bond": "O1=C2", "length_angstrom": 1.215}
{"bond": "C2-C3", "length_angstrom": 1.514}
{"bond": "C3-S4", "length_angstrom": 1.816}
{"bond": "C2-C5", "length_angstrom": 1.490}
{"bond": "C5:C6", "length_angstrom": 1.396}
{"bond": "C6:C7", "length_angstrom": 1.389}
{"bond": "C7:C8", "length_angstrom": 1.383}
{"bond": "C8-F9", "length_angstrom": 1.339}
{"bond": "C8:C10", "length_angstrom": 1.385}
{"bond": "C10:C11", "length_angstrom": 1.386}
{"bond": "C11:C5", "length_angstrom": 1.397}

{"angle": "O1-C2-C3", "value_degrees": 119.1}
{"angle": "O1-C2-C5", "value_degrees": 121.1}
{"angle": "C3-C2-C5", "value_degrees": 119.7}
{"angle": "C2-C3-S4", "value_degrees": 110.9}
{"angle": "C2-C5-C6", "value_degrees": 122.8}
{"angle": "C2-C5-C11", "value_degrees": 117.8}
{"angle": "C6-C5-C11", "value_degrees": 119.4}
{"angle": "C5-C6-C7", "value_degrees": 120.6}
{"angle": "C6-C7-C8", "value_degrees": 118.4}
{"angle": "C7-C8-F9", "value_degrees": 118.7}
{"angle": "C7-C8-C10", "value_degrees": 122.6}
{"angle": "F9-C8-C10", "value_degrees": 118.7}
{"angle": "C8-C10-C11", "value_degrees": 118.3}
{"angle": "C10-C11-C5", "value_degrees": 120.7}

## O=C(C[N+](=O)[O-])C(F)F

{"bond": "O1=C2", "length_angstrom": 1.200}
{"bond": "C2-C3", "length_angstrom": 1.517}
{"bond": "C3-N4", "length_angstrom": 1.492}
{"bond": "N4=O5", "length_angstrom": 1.224}
{"bond": "N4-O6", "length_angstrom": 1.213}
{"bond": "C2-C7", "length_angstrom": 1.535}
{"bond": "C7-F8", "length_angstrom": 1.344}
{"bond": "C7-F9", "length_angstrom": 1.358}

{"angle": "O1-C2-C3", "value_degrees": 121.9}
{"angle": "O1-C2-C7", "value_degrees": 120.3}
{"angle": "C3-C2-C7", "value_degrees": 117.7}
{"angle": "C2-C3-N4", "value_degrees": 110.4}
{"angle": "C3-N4-O5", "value_degrees": 116.6}
{"angle": "C3-N4-O6", "value_degrees": 117.3}
{"angle": "O5-N4-O6", "value_degrees": 126.1}
{"angle": "C2-C7-F8", "value_degrees": 108.9}
{"angle": "C2-C7-F9", "value_degrees": 109.0}
{"angle": "F8-C7-F9", "value_degrees": 108.1}

## O=C(C[SiH3])CCl

{"bond": "O1=C2", "length_angstrom": 1.211}
{"bond": "C2-C3", "length_angstrom": 1.495}
{"bond": "C3-Si4", "length_angstrom": 1.889}
{"bond": "C2-C5", "length_angstrom": 1.522}
{"bond": "C5-Cl6", "length_angstrom": 1.779}

{"angle": "O1-C2-C3", "value_degrees": 122.7}
{"angle": "O1-C2-C5", "value_degrees": 117.7}
{"angle": "C3-C2-C5", "value_degrees": 119.6}
{"angle": "C2-C3-Si4", "value_degrees": 111.9}
{"angle": "C2-C5-Cl6", "value_degrees": 114.3}

## O=C(Cc1ccc(C(F)(F)F)cc1)C1CCC1

{"bond": "O1=C2", "length_angstrom": 1.212}
{"bond": "C2-C3", "length_angstrom": 1.523}
{"bond": "C3-C4", "length_angstrom": 1.506}
{"bond": "C4:C5", "length_angstrom": 1.396}
{"bond": "C5:C6", "length_angstrom": 1.387}
{"bond": "C6:C7", "length_angstrom": 1.391}
{"bond": "C7-C8", "length_angstrom": 1.499}
{"bond": "C8-F9", "length_angstrom": 1.338}
{"bond": "C8-F10", "length_angstrom": 1.342}
{"bond": "C8-F11", "length_angstrom": 1.337}
{"bond": "C7:C12", "length_angstrom": 1.390}
{"bond": "C12:C13", "length_angstrom": 1.389}
{"bond": "C2-C14", "length_angstrom": 1.504}
{"bond": "C14-C15", "length_angstrom": 1.540}
{"bond": "C15-C16", "length_angstrom": 1.544}
{"bond": "C16-C17", "length_angstrom": 1.543}
{"bond": "C13:C4", "length_angstrom": 1.393}
{"bond": "C17-C14", "length_angstrom": 1.560}

{"angle": "O1-C2-C3", "value_degrees": 121.1}
{"angle": "O1-C2-C14", "value_degrees": 122.1}
{"angle": "C3-C2-C14", "value_degrees": 116.7}
{"angle": "C2-C3-C4", "value_degrees": 110.8}
{"angle": "C3-C4-C5", "value_degrees": 119.5}
{"angle": "C3-C4-C13", "value_degrees": 121.5}
{"angle": "C5-C4-C13", "value_degrees": 118.9}
{"angle": "C4-C5-C6", "value_degrees": 120.8}
{"angle": "C5-C6-C7", "value_degrees": 119.6}
{"angle": "C6-C7-C8", "value_degrees": 120.0}
{"angle": "C6-C7-C12", "value_degrees": 120.3}
{"angle": "C8-C7-C12", "value_degrees": 119.7}
{"angle": "C7-C8-F9", "value_degrees": 111.9}
{"angle": "C7-C8-F10", "value_degrees": 111.7}